# Conformers, computed (isolated molecules, atoms numbered as in the SMILES, hydrogens last, from a machine-learned potential, ±0.1 kcal/mol)

## O=[N+]([O-])[C@@]12CCCCN[C@@H]1C[C@@H](C#Cc1ncns1)O2

conformer  shape             relative energy (kcal/mol)
1          O1-N2-C4-C5 130°  0.00
2          O1-N2-C4-C5 100°  0.60
3          O1-N2-C4-C5 135°  1.24
4          O1-N2-C4-C5 122°  1.30
5          O1-N2-C4-C5 -60°  1.37

## C#CC/C=C/[C@@H](NC(C)=O)OC=C

conformer  shape                                                                                          relative energy (kcal/mol)
1          C2-C3-C4-C5 0°; C4-C5-C6-N7 17°; C5-C6-N7-C8 -121°; C6-N7-C8-C9 -177°; C5-C6-O11-C12 161°      0.00
2          C2-C3-C4-C5 2°; C4-C5-C6-N7 22°; C5-C6-N7-C8 -141°; C6-N7-C8-C9 -172°; C5-C6-O11-C12 168°      0.63
3          C2-C3-C4-C5 1°; C4-C5-C6-N7 114°; C5-C6-N7-C8 -140°; C6-N7-C8-C9 -179°; C5-C6-O11-C12 170°     0.95
4          C2-C3-C4-C5 -124°; C4-C5-C6-N7 113°; C5-C6-N7-C8 -117°; C6-N7-C8-C9 180°; C5-C6-O11-C12 164°   1.04
5          C2-C3-C4-C5 125°; C4-C5-C6-N7 -121°; C5-C6-N7-C8 -141°; C6-N7-C8-C9 -176°; C5-C6-O11-C12 168°  1.07

## CP(C)[C@@H]1C[C@@H]1CCl

conformer  shape                                 relative energy (kcal/mol)
1          C1-P2-C4-C5 -90°; C5-C6-C7-Cl8 -153°  0.00
2          C1-P2-C4-C5 -93°; C5-C6-C7-Cl8 84°    1.03
3          C1-P2-C4-C5 -10°; C5-C6-C7-Cl8 79°    4.11